Calculated conformers (isolated molecules, atoms numbered as in the SMILES, hydrogens last, ±0.1 kcal/mol)

C#CC[C@H]1C(=O)NC(=O)[C@H]1CF:

conformer	shape	ΔE (kcal/mol)
1	C2-C3-C4-C5 173°; C8-C10-C11-F12 59°	0.00
2	C2-C3-C4-C5 -57°; C8-C10-C11-F12 -174°	0.64
3	C2-C3-C4-C5 163°; C8-C10-C11-F12 -174°	3.26
4	C2-C3-C4-C5 75°; C8-C10-C11-F12 61°	3.55
5	C2-C3-C4-C5 -62°; C8-C10-C11-F12 -84°	3.89

C[C@H](CCCO)OC(=O)Cc1ccncc1:

conformer	shape	ΔE (kcal/mol)
1	C1-C2-C3-C4 -55°; C2-C3-C4-C5 -171°; C3-C4-C5-O6 63°; C4-C5-O6-H27 77°; C1-C2-O7-C8 -155°	0.00
2	C1-C2-C3-C4 86°; C2-C3-C4-C5 86°; C3-C4-C5-O6 -62°; C4-C5-O6-H27 75°; C1-C2-O7-C8 -159°; hydrogen bond O6-H···O9 1.97 Å	0.37
3	C1-C2-C3-C4 168°; C2-C3-C4-C5 59°; C3-C4-C5-O6 52°; C4-C5-O6-H27 -71°; C1-C2-O7-C8 -81°	0.40
4	C1-C2-C3-C4 -180°; C2-C3-C4-C5 -62°; C3-C4-C5-O6 -56°; C4-C5-O6-H27 178°; C1-C2-O7-C8 -121°	2.26
5	C1-C2-C3-C4 65°; C2-C3-C4-C5 175°; C3-C4-C5-O6 63°; C4-C5-O6-H27 179°; C1-C2-O7-C8 -82°	2.50

CC(=O)CCN(C=O)CC(C)C:

conformer	shape	ΔE (kcal/mol)
1	C1-C2-C4-C5 168°; C2-C4-C5-N6 -68°; C4-C5-N6-C7 -72°; C5-N6-C7-O8 2°; C5-N6-C9-C10 70°	0.00
2	C1-C2-C4-C5 166°; C2-C4-C5-N6 -68°; C4-C5-N6-C7 -72°; C5-N6-C7-O8 1°; C5-N6-C9-C10 91°	0.99
3	C1-C2-C4-C5 -167°; C2-C4-C5-N6 69°; C4-C5-N6-C7 70°; C5-N6-C7-O8 1°; C5-N6-C9-C10 -86°	1.21
4	C1-C2-C4-C5 169°; C2-C4-C5-N6 177°; C4-C5-N6-C7 76°; C5-N6-C7-O8 0°; C5-N6-C9-C10 -75°	1.71
5	C1-C2-C4-C5 -158°; C2-C4-C5-N6 72°; C4-C5-N6-C7 -104°; C5-N6-C7-O8 180°; C5-N6-C9-C10 77°	2.17

O=C(/C=C(/O)Br)CS:

conformer	shape	ΔE (kcal/mol)
1	O1-C2-C3-C4 -1°; C3-C4-O5-H10 -179°; O1-C2-C7-S8 -105°; C2-C7-S8-H13 59°	0.00
2	O1-C2-C3-C4 -5°; C3-C4-O5-H10 180°; O1-C2-C7-S8 104°; C2-C7-S8-H13 71°	1.25
3	O1-C2-C3-C4 -179°; C3-C4-O5-H10 180°; O1-C2-C7-S8 -100°; C2-C7-S8-H13 63°	1.83
4	O1-C2-C3-C4 1°; C3-C4-O5-H10 -180°; O1-C2-C7-S8 -121°; C2-C7-S8-H13 -169°	2.08

O=C(/C=C(\O)Br)CS:

conformer	shape	ΔE (kcal/mol)
1	O1-C2-C3-C4 0°; C3-C4-O5-H10 0°; O1-C2-C7-S8 97°; C2-C7-S8-H13 -61°; hydrogen bond O5-H···O1 1.59 Å	0.00
2	O1-C2-C3-C4 1°; C3-C4-O5-H10 0°; O1-C2-C7-S8 -97°; C2-C7-S8-H13 -69°; hydrogen bond O5-H···O1 1.58 Å	0.89
3	O1-C2-C3-C4 0°; C3-C4-O5-H10 0°; O1-C2-C7-S8 126°; C2-C7-S8-H13 169°; hydrogen bond O5-H···O1 1.59 Å	1.94

N#CC/C(=C\c1ccco1)C1CC1:

conformer	shape	ΔE (kcal/mol)
1	C2-C3-C4-C5 96°; C4-C5-C6-C7 177°; C3-C4-C11-C12 152°	0.00
2	C2-C3-C4-C5 127°; C4-C5-C6-C7 -180°; C3-C4-C11-C12 -79°	0.06
3	C2-C3-C4-C5 -115°; C4-C5-C6-C7 179°; C3-C4-C11-C12 152°	0.08
4	C2-C3-C4-C5 157°; C4-C5-C6-C7 20°; C3-C4-C11-C12 156°	1.19